Bond dissociation enthalpies of O=[N+]([O-])c1cocc1S (calculated, isolated molecules, 298.15 K, ±0.02 eV)

| bond | radicals formed | bond dissociation enthalpy (eV) |
| --- | --- | --- |
| C-N | O=[N+][O-] + Sc1[c]coc1 | 3.337 |
| S-H | O=[N+]([O-])c1cocc1[S] + [H] | 3.566 |
| C-S | O=[N+]([O-])c1[c]coc1 + [SH] | 4.134 |
| C-H | O=[N+]([O-])c1co[c]c1S + [H] | 5.285 |
| C-H | O=[N+]([O-])c1[c]occ1S + [H] | 5.295 |